Relaxed molecules: calculated positions (Å); atoms in no particular order

Positions:
O1 1.331 1.426 -1.741
C2 -0.974 -2.315 -2.027
H3 2.207 -0.462 -0.313
O4 -2.986 -4.017 -2.643
H5 0.612 3.271 2.838
C6 -1.852 -2.784 -1.060
H7 1.901 3.857 0.066
H8 -0.270 1.895 1.028
O9 -3.689 -4.096 -0.595
C10 -0.737 -1.544 0.647
H11 1.894 4.544 2.487
C12 0.320 2.330 0.223
C13 0.037 -1.450 -1.638
N14 -2.924 -3.702 -1.463
H15 -0.319 2.908 -0.442
H16 -2.456 -2.807 0.988
C17 1.403 3.627 2.190
H18 1.845 0.763 1.735
C19 0.160 -1.061 -0.302
C20 -1.753 -2.415 0.270
H21 -0.627 -1.248 1.678
C22 1.259 -0.100 0.095
H23 -1.087 -2.631 -3.052
O24 1.301 -0.001 1.495
H25 0.730 -1.067 -2.373
C26 0.989 1.244 -0.596
O27 2.296 2.606 1.719
C28 1.391 3.230 0.787

Bonds of each atom but hydrogen, with their lengths:
O1: C26 1.209
C2: C6 1.388, C13 1.386, H23 1.079
O4: N14 1.223
C6: C2 1.388, N14 1.468, C20 1.384
O9: N14 1.222
C10: C19 1.392, C20 1.390, H21 1.078
C12: H8 1.089, H15 1.088, C26 1.516, C28 1.508
C13: C2 1.386, C19 1.397, H25 1.080
N14: O4 1.223, C6 1.468, O9 1.222
C17: H5 1.083, H11 1.082, O27 1.436, C28 1.458
C19: C10 1.392, C13 1.397, C22 1.513
C20: C6 1.384, C10 1.390, H16 1.079
C22: H3 1.094, C19 1.513, O24 1.404, C26 1.535
O24: H18 0.968, C22 1.404
C26: O1 1.209, C12 1.516, C22 1.535
O27: C17 1.436, C28 1.441
C28: H7 1.083, C12 1.508, C17 1.458, O27 1.441

Double bonds: O1=C26, O4=N14
Aromatic bonds: C2:C6, C2:C13, C6:C20, C10:C19, C10:C20, C13:C19

SMILES: O=C(C[C@H]1CO1)[C@@H](O)c1ccc([N+](=O)[O-])cc1

Atoms in the order of the SMILES: O1, C26, C12, C28, C17, O27, C22, O24, C19, C10, C20, C6, N14, O4, O9, C2, C13

---

Positions:
F1 -0.488 -0.051 2.167
H2 -1.831 0.709 -0.378
N3 -1.151 0.019 -0.094
C4 0.907 -0.336 0.155
H5 1.864 0.162 0.045
H6 -0.035 1.490 1.012
H7 1.037 -1.331 0.569
C8 -0.192 0.414 0.906
C9 -0.064 -0.314 -1.044
H10 0.169 0.484 -1.749
H11 -0.216 -1.244 -1.585

Bonds of each atom but hydrogen, with their lengths:
F1: C8 1.376
N3: H2 1.010, C8 1.441, C9 1.482
C4: H5 1.084, H7 1.086, C8 1.528, C9 1.543
C8: F1 1.376, N3 1.441, C4 1.528, H6 1.093
C9: N3 1.482, C4 1.543, H10 1.090, H11 1.087

SMILES: F[C@H]1CCN1

Atoms in the order of the SMILES: F1, C8, C4, C9, N3

---

Positions:
H1 2.911 -2.717 -0.890
C2 -0.916 0.439 0.825
C3 0.385 -1.484 1.117
C4 1.730 -0.831 -0.992
H5 3.050 -1.663 0.585
O6 -0.917 -0.872 0.929
H7 -1.750 2.797 0.991
H8 -3.379 2.422 0.315
O9 -1.332 1.686 -1.767
H10 0.425 -2.602 -0.755
H11 1.026 -0.790 1.656
C12 2.482 -1.927 -0.294
O13 -2.188 0.823 0.541
H14 1.789 0.164 -0.579
O15 -0.001 1.200 0.974
H16 1.647 -0.879 -2.066
C17 0.982 -1.864 -0.197
N18 -1.825 2.549 -1.073
O19 -1.976 3.723 -1.361
H20 0.181 -2.354 1.734
C21 -2.323 2.179 0.307

Bonds of each atom but hydrogen, with their lengths:
C2: O6 1.315, O13 1.359, O15 1.199
C3: O6 1.451, H11 1.088, C17 1.492, H20 1.086
C4: C12 1.501, H14 1.079, H16 1.078, C17 1.503
O6: C2 1.315, C3 1.451
O9: N18 1.212
C12: H1 1.079, C4 1.501, H5 1.079, C17 1.504
O13: C2 1.359, C21 1.383
O15: C2 1.199
C17: C3 1.492, C4 1.503, H10 1.080, C12 1.504
N18: O9 1.212, O19 1.218, C21 1.513
O19: N18 1.218
C21: H7 1.085, H8 1.084, O13 1.383, N18 1.513

Double bonds: C2=O15, N18=O19

SMILES: O=C(OCC1CC1)OC[N+](=O)[O-]

Atoms in the order of the SMILES: O15, C2, O6, C3, C17, C12, C4, O13, C21, N18, O19, O9

---

Positions:
C1 -1.036 -1.439 -1.392
H2 1.650 2.303 4.056
H3 -0.464 2.139 2.906
C4 1.392 1.202 2.371
Cl5 -2.766 -3.410 -2.063
N6 -0.256 -1.469 -2.625
H7 -2.928 -1.087 -2.348
C8 -0.641 0.066 -1.256
C9 -2.505 -1.713 -1.567
H10 -1.604 1.524 0.818
O11 0.971 0.464 -3.186
C12 1.410 0.131 0.203
H13 -1.486 0.725 -1.463
C14 0.079 0.489 -0.018
C15 2.058 0.477 1.379
C16 -0.575 1.219 0.972
H17 3.030 1.548 3.519
H18 -0.616 -2.060 -0.599
N19 2.026 1.501 3.578
H20 -3.043 -1.566 -0.635
H21 3.091 0.193 1.529
C22 0.199 -0.181 -2.530
C23 0.065 1.572 2.151
H24 -0.008 -2.223 -3.243
H25 1.956 -0.410 -0.559

Bonds of each atom but hydrogen, with their lengths:
C1: N6 1.459, C8 1.562, C9 1.505, H18 1.091
C4: C15 1.398, N19 1.396, C23 1.395
Cl5: C9 1.787
N6: C1 1.459, C22 1.369, H24 1.006
C8: C1 1.562, H13 1.091, C14 1.493, C22 1.546
C9: C1 1.505, Cl5 1.787, H7 1.087, H20 1.086
O11: C22 1.201
C12: C14 1.396, C15 1.387, H25 1.082
C14: C8 1.493, C12 1.396, C16 1.393
C15: C4 1.398, C12 1.387, H21 1.082
C16: H10 1.084, C14 1.393, C23 1.387
N19: H2 1.007, C4 1.396, H17 1.007
C22: N6 1.369, C8 1.546, O11 1.201
C23: H3 1.082, C4 1.395, C16 1.387

Double bond: O11=C22
Aromatic bonds: C4:C15, C4:C23, C12:C14, C12:C15, C14:C16, C16:C23

SMILES: Nc1ccc([C@H]2C(=O)N[C@@H]2CCl)cc1

Atoms in the order of the SMILES: N19, C4, C23, C16, C14, C8, C22, O11, N6, C1, C9, Cl5, C12, C15